# Conformers (computed, gas phase, atoms numbered as in the SMILES, hydrogens last, from a machine-learned potential, ±0.4 kJ/mol)

## C1CO[C@H]2OCNC[C@@H]2C1

conformer,shape,energy above the lowest (kJ/mol)
1,O5 on C4 equatorial; C8 on C9 equatorial; O3 on C4 equatorial; C10 on C9 equatorial,0.0
2,differs in other angles,5.2
3,differs in other angles,20.4
4,differs in other angles,28.4

## CC(=O)C[C@H]1N[C@H]1C1CCC1

conformer,shape,energy above the lowest (kJ/mol)
1,C1-C2-C4-C5 -163°; C2-C4-C5-N6 90°; N6-C7-C8-C9 163°,0.0
2,C1-C2-C4-C5 174°; C2-C4-C5-N6 -144°; N6-C7-C8-C9 -80°,0.1
3,C1-C2-C4-C5 -90°; C2-C4-C5-N6 78°; N6-C7-C8-C9 -82°,0.3
4,C1-C2-C4-C5 -44°; C2-C4-C5-N6 -140°; N6-C7-C8-C9 164°,2.7
5,C1-C2-C4-C5 -166°; C2-C4-C5-N6 92°; N6-C7-C8-C9 168°,3.5

## CCCOC(=S)CC#N

conformer,shape,energy above the lowest (kJ/mol)
1,C1-C2-C3-O4 63°; C2-C3-O4-C5 -175°; C3-O4-C5-S6 -2°; O4-C5-C7-C8 -42°,0.0
2,C1-C2-C3-O4 -65°; C2-C3-O4-C5 -178°; C3-O4-C5-S6 -2°; O4-C5-C7-C8 -46°,1.3
3,C1-C2-C3-O4 178°; C2-C3-O4-C5 -178°; C3-O4-C5-S6 -2°; O4-C5-C7-C8 -49°,2.0
4,C1-C2-C3-O4 -60°; C2-C3-O4-C5 -86°; C3-O4-C5-S6 -5°; O4-C5-C7-C8 -56°,2.2
5,C1-C2-C3-O4 -180°; C2-C3-O4-C5 -85°; C3-O4-C5-S6 -4°; O4-C5-C7-C8 -56°,3.5

18
CCCOC(=S)CC#N conformer 1, 0.0 kJ/mol
C 1.17 0.64 -1.92
C 0.68 -0.79 -1.73
C 0.60 -1.19 -0.28
O -0.37 -0.33 0.35
C -0.55 -0.42 1.65
S 0.18 -1.45 2.67
C -1.60 0.58 2.09
C -1.44 1.88 1.44
N -1.30 2.91 0.93
H 1.24 0.89 -2.98
H 0.51 1.35 -1.44
H 2.17 0.76 -1.49
H -0.31 -0.91 -2.19
H 1.34 -1.50 -2.23
H 0.27 -2.22 -0.14
H 1.55 -1.07 0.24
H -1.56 0.70 3.17
H -2.58 0.18 1.83

18
CCCOC(=S)CC#N conformer 2, 1.3 kJ/mol
C -0.91 1.59 1.66
C -1.14 0.08 1.63
C 0.05 -0.68 1.10
O 0.22 -0.30 -0.28
C 1.19 -0.88 -0.97
S 2.26 -1.97 -0.44
C 1.20 -0.33 -2.38
C -0.14 -0.27 -2.98
N -1.19 -0.24 -3.45
H -0.05 1.83 2.29
H -0.72 1.97 0.67
H -1.78 2.10 2.07
H -1.34 -0.29 2.64
H -2.01 -0.16 1.02
H 0.97 -0.45 1.64
H -0.10 -1.76 1.14
H 1.85 -0.94 -3.00
H 1.61 0.69 -2.35

18
CCCOC(=S)CC#N conformer 3, 2.0 kJ/mol
C -2.20 -2.12 0.22
C -1.05 -1.23 0.67
C -0.45 -0.50 -0.51
O 0.59 0.35 -0.00
C 1.25 1.12 -0.86
S 1.04 1.20 -2.47
C 2.29 1.93 -0.11
C 1.75 2.59 1.07
N 1.32 3.13 2.00
H -1.86 -2.86 -0.51
H -2.99 -1.53 -0.25
H -2.63 -2.66 1.06
H -1.40 -0.49 1.40
H -0.27 -1.82 1.15
H -1.18 0.12 -1.03
H -0.01 -1.18 -1.24
H 2.71 2.67 -0.79
H 3.09 1.26 0.20

18
CCCOC(=S)CC#N conformer 4, 2.2 kJ/mol
C 1.97 0.69 0.81
C 0.67 1.50 0.76
C -0.52 0.70 1.23
O -0.71 -0.46 0.40
C -1.41 -0.35 -0.72
S -2.20 0.95 -1.28
C -1.38 -1.69 -1.45
C -0.01 -2.13 -1.69
N 1.08 -2.46 -1.88
H 1.91 -0.18 0.16
H 2.18 0.35 1.82
H 2.81 1.30 0.48
H 0.75 2.37 1.41
H 0.48 1.87 -0.24
H -1.44 1.29 1.22
H -0.36 0.28 2.22
H -1.91 -1.59 -2.39
H -1.89 -2.43 -0.83

## CC#C[C@H]1CC[C@@H](Oc2ccccc2)C1

conformer,shape,energy above the lowest (kJ/mol)
1,C6-C7-O8-C9 -173°; C7-O8-C9-C10 1°,0.0
2,C6-C7-O8-C9 -173°; C7-O8-C9-C10 180°,0.0
3,C6-C7-O8-C9 -175°; C7-O8-C9-C10 -177°,0.0
4,C6-C7-O8-C9 -173°; C7-O8-C9-C10 179°,0.0
5,C6-C7-O8-C9 -174°; C7-O8-C9-C10 3°,0.1

## C1CNC[C@H](O[C@]23CCCC[C@H]2CCN3)C1

conformer,shape,energy above the lowest (kJ/mol)
1,C4-C5-O6-C7 120°; C5-O6-C7-C8 -66°,0.0
2,C4-C5-O6-C7 107°; C5-O6-C7-C8 -178°,1.5
3,C4-C5-O6-C7 116°; C5-O6-C7-C8 -66°,2.5
4,C4-C5-O6-C7 113°; C5-O6-C7-C8 -65°,5.5
5,C4-C5-O6-C7 99°; C5-O6-C7-C8 180°,9.8

## C1CNC[C@H](O[C@@]23CCCC[C@H]2CCN3)C1

conformer,shape,energy above the lowest (kJ/mol)
1,C4-C5-O6-C7 115°; C5-O6-C7-C8 71°; O6 on C5 axial; O6 on C7 axial; N15 on C7 equatorial; C13 on C12 equatorial,0.0
2,C4-C5-O6-C7 65°; C5-O6-C7-C8 44°; O6 on C5 axial; O6 on C7 axial; N15 on C7 equatorial; C13 on C12 equatorial,5.6
3,C4-C5-O6-C7 172°; C5-O6-C7-C8 100°; O6 on C5 axial; O6 on C7 axial; N15 on C7 equatorial; C13 on C12 equatorial,13.0
4,C4-C5-O6-C7 110°; C5-O6-C7-C8 71°,19.3
5,C4-C5-O6-C7 150°; C5-O6-C7-C8 173°; O6 on C5 axial; O6 on C7 axial; N15 on C7 equatorial; C13 on C12 equatorial,20.0